Calculated positions (Å), molecules relaxed and distorted. Atoms in the order of the SMILES, hydrogens last

## O=C(CCc1ccccc1)OO[N+](=O)[O-]

Relaxed:
atom,x (Å),y (Å),z (Å)
O1,0.51,2.51,0.46
C2,1.02,1.85,-0.39
C3,2.05,0.77,-0.23
C4,1.75,-0.10,1.00
C5,0.48,-0.89,0.81
C6,0.50,-2.08,0.07
C7,-0.67,-2.79,-0.16
C8,-1.88,-2.33,0.34
C9,-1.91,-1.15,1.08
C10,-0.73,-0.44,1.31
O11,0.73,1.99,-1.74
O12,-0.14,3.08,-1.95
N13,-1.54,2.63,-1.67
O14,-1.69,1.50,-1.35
O15,-2.28,3.55,-1.84
H16,3.01,1.28,-0.10
H17,2.10,0.18,-1.13
H18,2.59,-0.77,1.16
H19,1.66,0.54,1.87
H20,1.44,-2.45,-0.32
H21,-0.63,-3.71,-0.73
H22,-2.79,-2.88,0.16
H23,-2.84,-0.78,1.47
H24,-0.76,0.49,1.87

0.29 eV higher:
atom,x (Å),y (Å),z (Å)
O1,0.51,2.51,0.46
C2,1.02,1.85,-0.39
C3,2.05,0.77,-0.23
C4,1.75,-0.10,1.00
C5,0.48,-0.89,0.81
C6,0.50,-2.08,0.07
C7,-0.66,-2.87,-0.21
C8,-1.88,-2.33,0.34
C9,-1.91,-1.15,1.08
C10,-0.73,-0.44,1.31
O11,0.73,1.99,-1.74
O12,-0.14,3.08,-1.95
N13,-1.54,2.63,-1.67
O14,-1.69,1.50,-1.35
O15,-2.28,3.55,-1.84
H16,3.01,1.28,-0.10
H17,2.10,0.18,-1.13
H18,2.59,-0.77,1.16
H19,1.66,0.54,1.87
H20,1.44,-2.45,-0.32
H21,-0.63,-3.71,-0.73
H22,-2.79,-2.88,0.16
H23,-2.84,-0.78,1.47
H24,-0.76,0.49,1.87

## CC[C@@H]1CC(=O)N1

1.15 eV higher:
atom,x (Å),y (Å),z (Å)
C1,-0.99,-0.12,-1.92
C2,-0.81,-0.66,-0.51
C3,0.35,-0.17,0.21
C4,0.70,-0.48,1.61
C5,0.87,1.05,1.71
O6,1.12,1.84,2.58
N7,0.65,1.19,0.36
H8,-0.20,-0.48,-2.58
H9,-0.97,0.97,-1.92
H10,-1.95,-0.43,-2.34
H11,-0.86,-1.76,-0.52
H12,-1.61,-0.31,0.14
H13,1.35,-0.64,-0.50
H14,1.59,-1.03,1.90
H15,-0.17,-0.86,2.13
H16,0.77,1.98,-0.24

Relaxed:
atom,x (Å),y (Å),z (Å)
C1,-0.99,-0.12,-1.92
C2,-0.81,-0.66,-0.51
C3,0.52,-0.25,0.09
C4,0.70,-0.48,1.61
C5,0.87,1.05,1.71
O6,1.12,1.84,2.58
N7,0.65,1.19,0.36
H8,-0.20,-0.48,-2.58
H9,-0.97,0.97,-1.92
H10,-1.95,-0.43,-2.34
H11,-0.86,-1.76,-0.52
H12,-1.61,-0.31,0.14
H13,1.35,-0.64,-0.50
H14,1.59,-1.03,1.90
H15,-0.17,-0.86,2.13
H16,0.77,1.98,-0.24

## O=[N+]([O-])/C=C/OCBr

Relaxed:
atom,x (Å),y (Å),z (Å)
O1,0.71,1.34,2.70
N2,0.95,1.39,1.50
O3,1.71,2.19,0.98
C4,0.26,0.43,0.68
C5,0.49,0.43,-0.63
O6,-0.03,-0.40,-1.55
C7,-0.84,-1.44,-1.10
Br8,-2.62,-0.85,-0.58
H9,-0.41,-0.20,1.23
H10,1.16,1.16,-1.07
H11,-0.98,-2.12,-1.93
H12,-0.41,-1.94,-0.23

0.22 eV higher:
atom,x (Å),y (Å),z (Å)
O1,0.70,1.32,2.72
N2,0.99,1.38,1.54
O3,1.74,2.21,0.99
C4,0.25,0.43,0.70
C5,0.45,0.43,-0.62
O6,-0.03,-0.35,-1.56
C7,-0.86,-1.44,-1.12
Br8,-2.61,-0.85,-0.58
H9,-0.43,-0.18,1.22
H10,1.09,1.12,-1.06
H11,-1.01,-2.14,-1.91
H12,-0.41,-1.96,-0.22

## COC(=O)/N=C/C=C/C#N

5.06 eV higher:
atom,x (Å),y (Å),z (Å)
C1,2.36,1.91,-2.34
O2,2.02,1.10,-1.05
C3,0.76,1.11,-0.74
O4,-0.18,1.87,-1.31
N5,0.59,0.22,0.42
C6,-0.48,-0.23,0.37
C7,-0.81,-1.21,1.59
C8,-2.16,-1.77,1.48
C9,-2.44,-2.75,2.65
N10,-2.72,-3.49,3.52
H11,2.12,2.95,-1.89
H12,3.39,2.03,-2.34
H13,1.73,1.65,-2.94
H14,-1.31,-0.10,-0.46
H15,-0.15,-1.46,2.18
H16,-2.75,-1.74,0.78

Relaxed:
atom,x (Å),y (Å),z (Å)
C1,2.33,2.01,-2.18
O2,2.04,1.15,-1.07
C3,0.75,1.11,-0.74
O4,-0.12,1.74,-1.28
N5,0.59,0.24,0.37
C6,-0.55,-0.33,0.41
C7,-0.87,-1.23,1.51
C8,-2.05,-1.86,1.56
C9,-2.40,-2.75,2.62
N10,-2.70,-3.48,3.47
H11,2.05,3.03,-1.95
H12,3.40,1.93,-2.34
H13,1.78,1.69,-3.07
H14,-1.31,-0.17,-0.36
H15,-0.12,-1.37,2.28
H16,-2.80,-1.71,0.79

## CN(C)[C@@H]1CCC=C[C@@H]1C1CC1

Relaxed:
atom,x (Å),y (Å),z (Å)
C1,-1.29,-2.20,0.94
N2,0.04,-1.62,0.84
C3,1.01,-2.70,0.84
C4,0.15,-0.77,-0.36
C5,1.55,-0.19,-0.53
C6,1.67,0.51,-1.88
C7,0.47,1.34,-2.21
C8,-0.66,1.28,-1.51
C9,-0.88,0.37,-0.34
C10,-0.89,1.11,0.99
C11,-0.03,2.32,1.24
C12,-1.53,2.47,1.13
H13,-1.33,-2.87,1.79
H14,-2.05,-1.43,1.08
H15,-1.56,-2.78,0.04
H16,0.80,-3.36,1.67
H17,2.02,-2.32,0.97
H18,0.98,-3.29,-0.09
H19,-0.07,-1.39,-1.25
H20,1.73,0.52,0.28
H21,2.31,-0.96,-0.47
H22,2.57,1.13,-1.90
H23,1.81,-0.24,-2.67
H24,0.54,2.00,-3.07
H25,-1.49,1.91,-1.81
H26,-1.87,-0.06,-0.47
H27,-1.00,0.46,1.84
H28,0.42,2.43,2.22
H29,0.55,2.70,0.42
H30,-1.91,2.95,0.24
H31,-2.09,2.67,2.03

1.04 eV higher:
atom,x (Å),y (Å),z (Å)
C1,-1.29,-2.20,0.94
N2,0.04,-1.62,0.84
C3,1.01,-2.70,0.84
C4,0.15,-0.77,-0.36
C5,1.55,-0.19,-0.53
C6,1.67,0.51,-1.88
C7,0.47,1.34,-2.21
C8,-0.66,1.28,-1.51
C9,-0.88,0.37,-0.34
C10,-0.89,1.11,0.99
C11,-0.03,2.32,1.24
C12,-1.53,2.47,1.13
H13,-1.33,-2.87,1.79
H14,-2.05,-1.43,1.08
H15,-1.56,-2.78,0.04
H16,0.80,-3.36,1.67
H17,2.02,-2.32,0.97
H18,0.98,-3.29,-0.09
H19,-0.07,-1.39,-1.25
H20,1.73,0.52,0.28
H21,2.31,-0.96,-0.47
H22,2.57,1.13,-1.90
H23,1.81,-0.24,-2.67
H24,0.54,2.00,-3.07
H25,-1.49,1.91,-1.81
H26,-1.87,-0.06,-0.47
H27,-1.00,0.46,1.84
H28,0.42,2.43,2.22
H29,0.55,2.70,0.42
H30,-2.02,3.09,-0.03
H31,-2.09,2.67,2.03

## C[Si](C)(C)[C@@H](O)/C=C\S

Relaxed:
atom,x (Å),y (Å),z (Å)
C1,0.45,-1.91,1.25
Si2,-0.60,-0.51,0.59
C3,-1.39,-0.99,-1.04
C4,-1.90,-0.02,1.83
C5,0.52,0.99,0.28
O6,1.03,1.38,1.56
C7,1.62,0.69,-0.67
C8,1.65,1.01,-1.97
S9,0.31,1.80,-2.79
H10,0.98,-1.59,2.15
H11,-0.17,-2.77,1.50
H12,1.19,-2.23,0.51
H13,-2.02,-1.87,-0.92
H14,-2.01,-0.18,-1.43
H15,-0.63,-1.21,-1.79
H16,-2.55,-0.86,2.08
H17,-1.43,0.33,2.75
H18,-2.52,0.79,1.45
H19,-0.11,1.80,-0.14
H20,1.59,2.15,1.44
H21,2.47,0.15,-0.26
H22,2.48,0.72,-2.60
H23,1.04,2.33,-3.78

4.34 eV higher:
atom,x (Å),y (Å),z (Å)
C1,0.44,-2.06,1.14
Si2,-0.64,-0.55,0.73
C3,-1.37,-1.03,-1.04
C4,-1.82,-0.04,1.92
C5,0.49,0.93,0.19
O6,1.03,1.33,1.51
C7,1.71,0.67,-0.71
C8,1.67,1.03,-2.01
S9,0.38,1.80,-2.84
H10,0.89,-1.59,2.24
H11,-0.09,-2.80,1.53
H12,1.11,-2.33,0.61
H13,-2.09,-1.98,-1.00
H14,-1.97,-0.21,-1.45
H15,-0.55,-1.22,-1.74
H16,-2.62,-0.77,2.16
H17,-1.51,0.37,2.64
H18,-2.43,0.82,1.46
H19,-0.06,1.89,-0.11
H20,1.56,2.12,1.41
H21,2.39,0.16,-0.20
H22,2.55,0.69,-2.59
H23,1.04,2.29,-3.71

## N#CCc1cc(C(N)=O)n[nH]1

Relaxed:
atom,x (Å),y (Å),z (Å)
N1,-0.99,-1.83,-3.72
C2,-1.02,-0.82,-3.15
C3,-1.01,0.40,-2.36
C4,-0.43,0.17,-1.00
C5,-0.23,1.03,0.06
C6,0.35,0.22,1.05
C7,0.77,0.66,2.41
N8,1.29,-0.32,3.18
O9,0.65,1.82,2.76
N10,0.50,-1.04,0.65
N11,0.02,-1.05,-0.60
H12,-2.04,0.77,-2.28
H13,-0.44,1.16,-2.89
H14,-0.46,2.07,0.12
H15,1.39,-1.25,2.81
H16,1.63,-0.09,4.09
H17,0.02,-1.90,-1.13

0.23 eV higher:
atom,x (Å),y (Å),z (Å)
N1,-0.98,-1.84,-3.71
C2,-1.03,-0.83,-3.14
C3,-1.00,0.41,-2.36
C4,-0.47,0.16,-1.03
C5,-0.27,1.01,0.04
C6,0.36,0.23,1.03
C7,0.76,0.65,2.43
N8,1.31,-0.34,3.21
O9,0.68,1.81,2.75
N10,0.51,-1.00,0.67
N11,0.01,-1.05,-0.60
H12,-2.02,0.76,-2.28
H13,-0.44,1.17,-2.91
H14,-0.48,2.10,0.12
H15,1.39,-1.28,2.81
H16,1.64,-0.11,4.11
H17,0.03,-1.89,-1.12